**Conformers, calculated (gas phase, atoms numbered as in the SMILES, hydrogens last, from a machine-learned potential, ±0.4 kJ/mol)**

C=CO[C@@H](/C=C\S(C)(=O)=O)c1ccc(C)cc1

conformer: shape | relative energy (kJ/mol)
- 1: C1-C2-O3-C4 4°; C2-O3-C4-C5 165°; O3-C4-C5-C6 -126°; C5-C6-S7-C8 79°; O3-C4-C11-C12 157° | 0.00
- 2: C1-C2-O3-C4 4°; C2-O3-C4-C5 166°; O3-C4-C5-C6 -133°; C5-C6-S7-C8 98°; O3-C4-C11-C12 -27° | 0.10
- 3: C1-C2-O3-C4 176°; C2-O3-C4-C5 171°; O3-C4-C5-C6 -130°; C5-C6-S7-C8 88°; O3-C4-C11-C12 154° | 5.53
- 4: C1-C2-O3-C4 4°; C2-O3-C4-C5 166°; O3-C4-C5-C6 -130°; C5-C6-S7-C8 174°; O3-C4-C11-C12 -29° | 8.97

C=CO[C@@H](/C=C/S(C)(=O)=O)c1ccccc1

- 1: C1-C2-O3-C4 2°; C2-O3-C4-C5 166°; O3-C4-C5-C6 2°; C5-C6-S7-C8 113°; O3-C4-C11-C12 145° | 0.00
- 2: C1-C2-O3-C4 4°; C2-O3-C4-C5 162°; O3-C4-C5-C6 134°; C5-C6-S7-C8 113°; O3-C4-C11-C12 150° | 1.66
- 3: C1-C2-O3-C4 -7°; C2-O3-C4-C5 81°; O3-C4-C5-C6 6°; C5-C6-S7-C8 -112°; O3-C4-C11-C12 144° | 3.82
- 4: C1-C2-O3-C4 -172°; C2-O3-C4-C5 174°; O3-C4-C5-C6 7°; C5-C6-S7-C8 115°; O3-C4-C11-C12 -45° | 5.08

C=CO[C@@H](/C=C/[S@@](C)=O)C(=C)C

- 1: C1-C2-O3-C4 1°; C2-O3-C4-C5 166°; O3-C4-C5-C6 3°; C5-C6-S7-C8 -118°; O3-C4-C10-C11 143° | 0.00
- 2: C1-C2-O3-C4 -8°; C2-O3-C4-C5 81°; O3-C4-C5-C6 7°; C5-C6-S7-C8 -119°; O3-C4-C10-C11 130° | 2.80
- 3: C1-C2-O3-C4 164°; C2-O3-C4-C5 171°; O3-C4-C5-C6 1°; C5-C6-S7-C8 -119°; O3-C4-C10-C11 127° | 3.14
- 4: C1-C2-O3-C4 6°; C2-O3-C4-C5 159°; O3-C4-C5-C6 -1°; C5-C6-S7-C8 -117°; O3-C4-C10-C11 -17° | 4.26
- 5: C1-C2-O3-C4 -171°; C2-O3-C4-C5 77°; O3-C4-C5-C6 5°; C5-C6-S7-C8 -119°; O3-C4-C10-C11 128° | 6.23

C=CO[C@@H](/C=C/[S@](C)=O)C(=C)C

- 1: C1-C2-O3-C4 1°; C2-O3-C4-C5 167°; O3-C4-C5-C6 7°; C5-C6-S7-C8 118°; O3-C4-C10-C11 144° | 0.00
- 2: C1-C2-O3-C4 179°; C2-O3-C4-C5 173°; O3-C4-C5-C6 4°; C5-C6-S7-C8 118°; O3-C4-C10-C11 129° | 3.31
- 3: C1-C2-O3-C4 -7°; C2-O3-C4-C5 80°; O3-C4-C5-C6 9°; C5-C6-S7-C8 116°; O3-C4-C10-C11 -118° | 4.00
- 4: C1-C2-O3-C4 -7°; C2-O3-C4-C5 80°; O3-C4-C5-C6 12°; C5-C6-S7-C8 118°; O3-C4-C10-C11 -1° | 5.47
- 5: C1-C2-O3-C4 5°; C2-O3-C4-C5 158°; O3-C4-C5-C6 114°; C5-C6-S7-C8 117°; O3-C4-C10-C11 -21° | 9.11

C=CO[C@@H](/C=C\[S@@](C)=O)C(=C)C

- 1: C1-C2-O3-C4 5°; C2-O3-C4-C5 160°; O3-C4-C5-C6 -135°; C5-C6-S7-C8 -125°; O3-C4-C10-C11 -13° | 0.00
- 2: C1-C2-O3-C4 5°; C2-O3-C4-C5 161°; O3-C4-C5-C6 -137°; C5-C6-S7-C8 132°; O3-C4-C10-C11 -18° | 0.77
- 3: C1-C2-O3-C4 2°; C2-O3-C4-C5 166°; O3-C4-C5-C6 -115°; C5-C6-S7-C8 109°; O3-C4-C10-C11 146° | 4.26
- 4: C1-C2-O3-C4 -6°; C2-O3-C4-C5 80°; O3-C4-C5-C6 16°; C5-C6-S7-C8 79°; O3-C4-C10-C11 -117° | 5.86

C=CO[C@@H](/C=C\[S@](C)=O)C(=C)C

- 1: C1-C2-O3-C4 0°; C2-O3-C4-C5 77°; O3-C4-C5-C6 -143°; C5-C6-S7-C8 -108°; O3-C4-C10-C11 -130° | 0.00
- 2: C1-C2-O3-C4 5°; C2-O3-C4-C5 159°; O3-C4-C5-C6 -139°; C5-C6-S7-C8 122°; O3-C4-C10-C11 -12° | 0.24
- 3: C1-C2-O3-C4 166°; C2-O3-C4-C5 172°; O3-C4-C5-C6 -154°; C5-C6-S7-C8 -107°; O3-C4-C10-C11 125° | 2.99
- 4: C1-C2-O3-C4 163°; C2-O3-C4-C5 174°; O3-C4-C5-C6 21°; C5-C6-S7-C8 -94°; O3-C4-C10-C11 129° | 4.01